## Calculated conformers of O=C(Nc1cccc(Cl)c1)Nc1cnccn1 (isolated molecules, atoms numbered as in the SMILES, hydrogens last, ±0.4 kJ/mol)

| conformer | shape | ΔE (kJ/mol) |
| --- | --- | --- |
| 1 | O1-C2-N3-C4 0°; C2-N3-C4-C5 1°; O1-C2-N11-C12 180°; C2-N11-C12-C13 -179°; hydrogen bond N3-H···N17 1.89 Å | 0.00 |
| 2 | O1-C2-N3-C4 0°; C2-N3-C4-C5 -180°; O1-C2-N11-C12 180°; C2-N11-C12-C13 -180°; hydrogen bond N3-H···N17 1.89 Å | 0.49 |
| 3 | O1-C2-N3-C4 1°; C2-N3-C4-C5 -1°; O1-C2-N11-C12 0°; C2-N11-C12-C13 -1° | 16.60 |
| 4 | O1-C2-N3-C4 0°; C2-N3-C4-C5 -179°; O1-C2-N11-C12 0°; C2-N11-C12-C13 -1° | 16.95 |
| 5 | O1-C2-N3-C4 -179°; C2-N3-C4-C5 -53°; O1-C2-N11-C12 -1°; C2-N11-C12-C13 -7° | 18.11 |